Computed forces (eV/Å, ±0.009) and positions (Å), distorted molecules. Atoms in the order of the SMILES, hydrogens last

## C=C[C@@H](C[C@@H](C=C)P(C)C)SC

Energy above the relaxed shape: 2.090 eV

atom Fx Fy Fz x y z
C1 -9.675 -6.865 -2.686 -1.289 -0.364 -3.414
C2 2.044 0.437 1.725 -1.934 -0.969 -2.404
C3 -2.066 -2.009 -1.566 -1.442 -0.755 -0.912
C4 1.237 -1.066 -1.456 -0.156 -0.017 -0.780
C5 -1.499 -0.232 1.587 0.335 0.098 0.635
C6 0.962 -1.356 -1.375 0.579 -1.231 1.264
C7 1.086 -0.208 -0.375 0.024 -1.684 2.382
P8 1.240 0.665 1.216 1.756 1.205 0.709
C9 1.008 4.499 -2.734 2.049 1.205 2.583
C10 0.305 -0.764 -3.060 3.180 0.115 0.282
S11 0.330 -1.930 1.413 -2.886 0.050 -0.118
C12 -0.169 0.798 -1.272 -2.860 1.605 -0.852
H13 1.363 0.787 1.755 -1.781 -0.618 -4.446
H14 7.219 5.449 0.545 -0.550 0.182 -3.379
H15 0.181 0.515 -0.107 -2.748 -1.688 -2.522
H16 0.116 1.357 -0.277 -1.423 -1.797 -0.455
H17 -0.142 0.908 0.083 -0.246 0.929 -1.273
H18 -0.971 0.303 1.156 0.632 -0.520 -1.457
H19 1.039 -0.088 -1.154 -0.490 0.538 1.308
H20 -1.118 1.164 0.852 1.279 -1.949 0.696
H21 0.279 -1.232 0.187 0.330 -2.611 2.771
H22 -1.147 1.210 0.517 -0.560 -1.150 3.059
H23 0.242 -3.706 1.572 2.104 0.260 2.890
H24 -0.398 0.143 0.517 1.244 1.768 3.009
H25 -1.080 -0.777 -0.032 3.012 1.781 2.743
H26 -0.753 -0.534 -0.012 4.117 0.722 0.332
H27 -0.139 0.603 -0.003 3.305 -0.834 0.833
H28 0.401 0.827 2.758 3.053 -0.211 -0.893
H29 -0.123 0.218 -0.402 -3.757 2.083 -0.470
H30 -0.221 0.571 0.538 -2.858 1.459 -1.951
H31 0.447 0.312 0.089 -2.016 2.197 -0.551

## COc1ccc([C@H](O)/C=C\CC(=O)O)cc1

Energy above the relaxed shape: 0.582 eV

atom Fx Fy Fz x y z
C1 0.061 0.592 0.320 -1.184 -4.858 -2.369
O2 0.700 1.256 1.411 -1.747 -3.560 -2.430
C3 -2.166 -0.022 -1.653 -1.096 -2.585 -1.623
C4 1.314 -1.895 0.225 -1.725 -1.299 -1.638
C5 -0.718 1.101 -0.297 -1.122 -0.293 -0.944
C6 -0.031 1.249 0.319 0.059 -0.501 -0.236
C7 1.865 1.067 -0.498 0.651 0.653 0.514
O8 -1.132 -0.028 -0.712 1.875 0.224 1.195
C9 -0.963 -1.557 1.375 -0.278 1.224 1.514
C10 0.600 1.536 -1.230 -0.501 2.485 1.840
C11 0.969 -1.826 1.350 0.161 3.681 1.120
C12 0.837 0.521 0.389 1.572 3.875 1.646
O13 -0.650 0.140 -0.258 2.385 3.015 1.909
O14 -5.267 -0.629 -1.944 1.909 5.187 1.797
C15 0.885 -0.974 0.686 0.635 -1.725 -0.237
C16 0.488 -0.947 -0.091 0.048 -2.786 -0.914
H17 -0.119 0.017 -0.199 -1.157 -5.249 -1.344
H18 0.541 -0.214 -0.130 -0.184 -4.819 -2.767
H19 -0.323 -0.459 -0.191 -1.796 -5.457 -3.008
H20 -0.785 0.180 -0.503 -2.616 -1.177 -2.189
H21 0.373 -0.419 0.290 -1.593 0.700 -1.002
H22 -0.246 -0.899 0.618 0.935 1.469 -0.225
H23 0.009 0.235 0.093 2.245 1.025 1.573
H24 0.358 0.634 -0.527 -0.783 0.447 2.137
H25 -0.261 -0.102 0.422 -1.174 2.759 2.623
H26 -0.751 1.160 0.179 -0.378 4.573 1.232
H27 -0.032 -0.172 -0.973 0.289 3.476 0.085
H28 4.726 0.091 1.739 2.738 5.224 2.114
H29 -0.255 0.172 -0.214 1.544 -1.904 0.338
H30 -0.024 0.189 0.005 0.518 -3.764 -0.891